# Electron affinities of radicals, calculated (isolated molecules, 298.15 K, ±0.018 eV)

| radical | anion | electron affinity (eV) |
| --- | --- | --- |
| C#COC([CH2])=O | C#COC([CH2-])=O | 2.479 |
| C#CS([CH2])(=O)=O | C#CS([CH2-])(=O)=O | 2.658 |
| [C]#CSC | [C-]#CSC | 2.706 |
| [C]#CP(C)C | [C-]#CP(C)C | 2.899 |
| [C]#COC(C)=O | [C-]#COC(C)=O | 3.263 |
| [C]#CS(C)(=O)=O | [C-]#CS(C)(=O)=O | 4.276 |